# Conformers, computed (gas phase, atoms numbered as in the SMILES, hydrogens last, machine-learned potential, ±0.4 kJ/mol)

## N#CCO/C=C/C(N)=O

| conformer | shape | energy above the lowest (kJ/mol) |
| --- | --- | --- |
| 1 | C2-C3-O4-C5 71°; C3-O4-C5-C6 -4°; C5-C6-C7-N8 176°; C6-C7-N8-H14 -172° | 0.0 |
| 2 | C2-C3-O4-C5 -180°; C3-O4-C5-C6 0°; C5-C6-C7-N8 180°; C6-C7-N8-H14 180° | 4.5 |
| 3 | C2-C3-O4-C5 -74°; C3-O4-C5-C6 171°; C5-C6-C7-N8 177°; C6-C7-N8-H14 -12° | 7.3 |
| 4 | C2-C3-O4-C5 71°; C3-O4-C5-C6 1°; C5-C6-C7-N8 28°; C6-C7-N8-H14 173° | 9.1 |
| 5 | C2-C3-O4-C5 180°; C3-O4-C5-C6 -180°; C5-C6-C7-N8 179°; C6-C7-N8-H14 1° | 9.8 |

## NCC1=C[C@@H](c2ccco2)C1

| conformer | shape | energy above the lowest (kJ/mol) |
| --- | --- | --- |
| 1 | H12-N1-C2-C3 58°; N1-C2-C3-C4 -1°; C4-C5-C6-C7 4° | 0.0 |
| 2 | H12-N1-C2-C3 -178°; N1-C2-C3-C4 5°; C4-C5-C6-C7 7° | 2.2 |
| 3 | H12-N1-C2-C3 55°; N1-C2-C3-C4 -123°; C4-C5-C6-C7 6° | 2.4 |
| 4 | H12-N1-C2-C3 -63°; N1-C2-C3-C4 -5°; C4-C5-C6-C7 -132° | 3.2 |

## C[Si](C)(C)CC(=S)OC[N+](=O)[O-]

| conformer | shape | energy above the lowest (kJ/mol) |
| --- | --- | --- |
| 1 | C1-Si2-C5-C6 -170°; Si2-C5-C6-S7 95°; C5-C6-O8-C9 176°; C6-O8-C9-N10 -80°; O8-C9-N10-O11 -3° | 0.0 |
| 2 | C1-Si2-C5-C6 -73°; Si2-C5-C6-S7 86°; C5-C6-O8-C9 179°; C6-O8-C9-N10 79°; O8-C9-N10-O11 5° | 5.8 |
| 3 | C1-Si2-C5-C6 -81°; Si2-C5-C6-S7 86°; C5-C6-O8-C9 174°; C6-O8-C9-N10 -161°; O8-C9-N10-O11 -161° | 14.0 |

## CSc1ccccc1[C@@H](N)CN

| conformer | shape | energy above the lowest (kJ/mol) |
| --- | --- | --- |
| 1 | C1-S2-C3-C4 83°; C7-C8-C9-N10 -24°; C8-C9-N10-H21 -74°; C8-C9-C11-N12 176°; C9-C11-N12-H25 -76° | 0.0 |
| 2 | C1-S2-C3-C4 92°; C7-C8-C9-N10 -28°; C8-C9-N10-H21 75°; C8-C9-C11-N12 -65°; C9-C11-N12-H25 -165° | 3.4 |
| 3 | C1-S2-C3-C4 66°; C7-C8-C9-N10 -25°; C8-C9-N10-H21 -173°; C8-C9-C11-N12 -175°; C9-C11-N12-H25 88° | 5.6 |
| 4 | C1-S2-C3-C4 75°; C7-C8-C9-N10 126°; C8-C9-N10-H21 57°; C8-C9-C11-N12 166°; C9-C11-N12-H25 172° | 8.6 |
| 5 | C1-S2-C3-C4 78°; C7-C8-C9-N10 122°; C8-C9-N10-H21 63°; C8-C9-C11-N12 51°; C9-C11-N12-H25 65° | 9.6 |

## CC(=O)Nc1cccc(/C=C/CCl)c1

| conformer | shape | energy above the lowest (kJ/mol) |
| --- | --- | --- |
| 1 | C1-C2-N4-C5 -177°; C2-N4-C5-C6 179°; C8-C9-C10-C11 -172°; C10-C11-C12-Cl13 -116° | 0.0 |
| 2 | C1-C2-N4-C5 -180°; C2-N4-C5-C6 179°; C8-C9-C10-C11 170°; C10-C11-C12-Cl13 116° | 0.3 |
| 3 | C1-C2-N4-C5 178°; C2-N4-C5-C6 -176°; C8-C9-C10-C11 9°; C10-C11-C12-Cl13 119° | 0.6 |
| 4 | C1-C2-N4-C5 -177°; C2-N4-C5-C6 -6°; C8-C9-C10-C11 164°; C10-C11-C12-Cl13 -117° | 1.5 |

## CC(=O)Nc1cccc(/C=C\CCl)c1

| conformer | shape | energy above the lowest (kJ/mol) |
| --- | --- | --- |
| 1 | C1-C2-N4-C5 -175°; C2-N4-C5-C6 -6°; C8-C9-C10-C11 141°; C10-C11-C12-Cl13 103° | 0.0 |
| 2 | C1-C2-N4-C5 -177°; C2-N4-C5-C6 177°; C8-C9-C10-C11 -40°; C10-C11-C12-Cl13 104° | 2.4 |
| 3 | C1-C2-N4-C5 180°; C2-N4-C5-C6 -169°; C8-C9-C10-C11 143°; C10-C11-C12-Cl13 -136° | 3.2 |
| 4 | C1-C2-N4-C5 177°; C2-N4-C5-C6 2°; C8-C9-C10-C11 -41°; C10-C11-C12-Cl13 105° | 3.5 |